Bond lengths and angles, computed (isolated molecules, atoms numbered as in the SMILES, hydrogens last):

COC(=O)N(S)C(=O)O

bond: length (Å)
- C1-O2: 1.438
- O2-C3: 1.324
- C3=O4: 1.220
- C3-N5: 1.372
- N5-S6: 1.741
- N5-C7: 1.425
- C7=O8: 1.200
- C7-O9: 1.316

angle: value (degrees)
- C1-O2-C3: 114.6
- O2-C3-O4: 124.0
- O2-C3-N5: 111.3
- O4-C3-N5: 124.7
- C3-N5-S6: 118.5
- C3-N5-C7: 123.4
- S6-N5-C7: 118.1
- N5-C7-O8: 120.4
- N5-C7-O9: 115.7
- O8-C7-O9: 123.9

COCN(C(=O)O)C(=O)OC

bond: length (Å)
- C1-O2: 1.420
- O2-C3: 1.391
- C3-N4: 1.468
- N4-C5: 1.426
- C5=O6: 1.199
- C5-O7: 1.319
- N4-C8: 1.377
- C8=O9: 1.220
- C8-O10: 1.324
- O10-C11: 1.436

angle: value (degrees)
- C1-O2-C3: 113.3
- O2-C3-N4: 112.8
- C3-N4-C5: 117.4
- C3-N4-C8: 119.8
- C5-N4-C8: 122.7
- N4-C5-O6: 120.4
- N4-C5-O7: 116.1
- O6-C5-O7: 123.5
- N4-C8-O9: 124.8
- N4-C8-O10: 112.0
- O9-C8-O10: 123.2
- C8-O10-C11: 114.5

COCN(C(=O)O)C(F)F

bond: length (Å)
- C1-O2: 1.417
- O2-C3: 1.389
- C3-N4: 1.463
- N4-C5: 1.375
- C5=O6: 1.206
- C5-O7: 1.342
- N4-C8: 1.411
- C8-F9: 1.355
- C8-F10: 1.360

angle: value (degrees)
- C1-O2-C3: 113.9
- O2-C3-N4: 113.7
- C3-N4-C5: 122.5
- C3-N4-C8: 119.7
- C5-N4-C8: 117.2
- N4-C5-O6: 125.1
- N4-C5-O7: 111.0
- O6-C5-O7: 123.9
- N4-C8-F9: 110.6
- N4-C8-F10: 110.4
- F9-C8-F10: 105.3

COCN(C(=O)O)c1ccc(N)cc1

bond: length (Å)
- C1-O2: 1.417
- O2-C3: 1.401
- C3-N4: 1.451
- N4-C5: 1.362
- C5=O6: 1.212
- C5-O7: 1.351
- N4-C8: 1.429
- C8:C9: 1.390
- C9:C10: 1.389
- C10:C11: 1.395
- C11-N12: 1.396
- C11:C13: 1.397
- C13:C14: 1.386
- C14:C8: 1.391

angle: value (degrees)
- C1-O2-C3: 112.9
- O2-C3-N4: 113.9
- C3-N4-C5: 118.3
- C3-N4-C8: 118.5
- C5-N4-C8: 123.1
- N4-C5-O6: 125.3
- N4-C5-O7: 112.3
- O6-C5-O7: 122.4
- N4-C8-C9: 120.0
- N4-C8-C14: 120.5
- C9-C8-C14: 119.4
- C8-C9-C10: 120.2
- C9-C10-C11: 120.7
- C10-C11-N12: 120.7

COCN(C(=O)O)c1ccc([N+](=O)[O-])cc1

bond: length (Å)
- C1-O2: 1.420
- O2-C3: 1.398
- C3-N4: 1.458
- N4-C5: 1.371
- C5=O6: 1.209
- C5-O7: 1.348
- N4-C8: 1.421
- C8:C9: 1.396
- C9:C10: 1.385
- C10:C11: 1.387
- C11-N12: 1.466
- N12=O13: 1.223
- N12-O14: 1.222
- C11:C15: 1.384
- C15:C16: 1.388
- C16:C8: 1.396

angle: value (degrees)
- C1-O2-C3: 113.4
- O2-C3-N4: 114.2
- C3-N4-C5: 117.3
- C3-N4-C8: 118.3
- C5-N4-C8: 124.3
- N4-C5-O6: 124.6
- N4-C5-O7: 112.7
- O6-C5-O7: 122.7
- N4-C8-C9: 121.1
- N4-C8-C16: 118.8
- C9-C8-C16: 120.0
- C8-C9-C10: 120.1
- C9-C10-C11: 118.9
- C10-C11-N12: 118.9

COCN(C(=O)O)c1ccccc1

bond: length (Å)
- C1-O2: 1.418
- O2-C3: 1.400
- C3-N4: 1.453
- N4-C5: 1.365
- C5=O6: 1.211
- C5-O7: 1.350
- N4-C8: 1.428
- C8:C9: 1.393
- C9:C10: 1.388
- C10:C11: 1.392
- C11:C12: 1.389
- C12:C13: 1.391
- C13:C8: 1.392

angle: value (degrees)
- C1-O2-C3: 113.2
- O2-C3-N4: 114.2
- C3-N4-C5: 117.9
- C3-N4-C8: 118.5
- C5-N4-C8: 123.7
- N4-C5-O6: 125.0
- N4-C5-O7: 112.6
- O6-C5-O7: 122.4
- N4-C8-C9: 120.6
- N4-C8-C13: 119.3
- C9-C8-C13: 120.1
- C8-C9-C10: 119.8
- C9-C10-C11: 120.3
- C10-C11-C12: 119.6